Effects of one substituent, calculated (isolated molecules, 298.15 K, from a machine-learned potential, ±0.5 kcal/mol):

**Bond dissociation enthalpy**

substituent: molecule | product | bond dissociation enthalpy (kcal/mol)
- tert-butyl: CC(C)(C)c1ccc(CF)cc1 | CC(C)(C)c1c[c]c(CF)cc1 + [H] | 112.2
- methyl: Cc1ccc(CF)cc1 | Cc1c[c]c(CF)cc1 + [H] | 112.4
- methoxy: COc1ccc(CF)cc1 | COc1c[c]c(CF)cc1 + [H] | 112.4
- H: fluoromethylbenzene (FCc1ccccc1) | FCc1[c]cccc1 + [H] | 112.5
- trifluoromethyl: FCc1ccc(C(F)(F)F)cc1 | FCc1[c]cc(C(F)(F)F)cc1 + [H] | 113.2
- nitro: O=[N+]([O-])c1ccc(CF)cc1 | O=[N+]([O-])c1c[c]c(CF)cc1 + [H] | 113.4

- benzyl: O=C(CCc1ccccc1)Nc1ccccc1 | O=C(CCc1ccccc1)[N]c1ccccc1 + [H] | 95.7
- hydroxy: O=C(CO)Nc1ccccc1 | O=C(CO)[N]c1ccccc1 + [H] | 96.0
- trifluoromethyl: O=C(CC(F)(F)F)Nc1ccccc1 | O=C(CC(F)(F)F)[N]c1ccccc1 + [H] | 96.5
- tert-butyl: CC(C)(C)CC(=O)Nc1ccccc1 | CC(C)(C)CC(=O)[N]c1ccccc1 + [H] | 96.8
- vinyl: C=CCC(=O)Nc1ccccc1 | C=CCC(=O)[N]c1ccccc1 + [H] | 97.2
- cyano: N#CCC(=O)Nc1ccccc1 | N#CCC(=O)[N]c1ccccc1 + [H] | 97.9
- carbamoyl: NC(=O)CC(=O)Nc1ccccc1 | NC(=O)CC(=O)[N]c1ccccc1 + [H] | 98.0
- amino: NCC(=O)Nc1ccccc1 | NCC(=O)[N]c1ccccc1 + [H] | 98.4
- methoxycarbonyl: COC(=O)CC(=O)Nc1ccccc1 | COC(=O)CC(=O)[N]c1ccccc1 + [H] | 98.7
- carboxy: O=C(O)CC(=O)Nc1ccccc1 | O=C(O)CC(=O)[N]c1ccccc1 + [H] | 100.6
- fluoro: O=C(CF)Nc1ccccc1 | O=C(CF)[N]c1ccccc1 + [H] | 101.7
- dimethylamino: CN(C)CC(=O)Nc1ccccc1 | CN(C)CC(=O)[N]c1ccccc1 + [H] | 102.1

**Loss of water**

substituent: molecule | product | reaction enthalpy (kcal/mol)
- cyano: N#CCC(O)O | N#CC=CO + O | 11.4
- vinyl: C=CCC(O)O | C=CC=CO + O | 12.4
- acetamido: CC(=O)NCC(O)O | CC(=O)NC=CO + O | 13.5
- oxiranyl: OC(O)CC1CO1 | OC=CC1CO1 + O | 13.7
- 4-pyridyl: OC(O)Cc1ccncc1 | OC=Cc1ccncc1 + O | 14.0
- 4-cyanophenyl: N#Cc1ccc(CC(O)O)cc1 | N#Cc1ccc(C=CO)cc1 + O | 14.0
- 4-(trifluoromethyl)phenyl: OC(O)Cc1ccc(C(F)(F)F)cc1 | OC=Cc1ccc(C(F)(F)F)cc1 + O | 14.2
- 4-chlorophenyl: OC(O)Cc1ccc(Cl)cc1 | OC=Cc1ccc(Cl)cc1 + O | 14.2
- mercapto: OC(O)CS | OC=CS + O | 14.4
- bromo: OC(O)CBr | OC=CBr + O | 14.9
- methyl: CCC(O)O | CC=CO + O | 15.7
- propargyl: C#CCCC(O)O | C#CCC=CO + O | 17.4